Vibrations (computed, gas phase, harmonic):

**CS/C(=C/OCC1(C)CCC1)n1cc(C)nn1, C12H19N3OS**

Frequencies (harmonic, cm-1): 15, 20, 32, 46, 67, 74, 106, 122, 137, 160, 166, 175, 211, 221, 242, 276, 301, 318, 333, 352, 381, 408, 429, 524, 572, 625, 638, 658, 704, 718, 722, 741, 788, 800, 870, 882, 906, 933, 947, 962, 977, 983, 994, 999, 1002, 1018, 1033, 1056, 1069, 1070, 1096, 1156, 1171, 1204, 1213, 1217, 1229, 1258, 1260, 1270, 1281, 1286, 1320, 1326, 1348, 1351, 1370, 1411, 1420, 1422, 1465, 1467, 1481, 1489, 1490, 1497, 1499, 1506, 1509, 1511, 1521, 1611, 1696, 3008, 3028, 3052, 3052, 3054, 3058, 3062, 3076, 3102, 3108, 3116, 3117, 3123, 3136, 3137, 3144, 3171, 3186, 3304
Zero-point energy: 790 kJ/mol
Entropy at 298.15 K (vibrations below 60 cm^-1 counted as 60): 588.5 J/(mol K)
Rotational constants (GHz): 0.570, 0.244, 0.187

**CS/C(=C/P(C)C)N1[C@@H](C#N)[C@H]1S, C8H13N2PS2**

Frequencies (harmonic, cm-1): 36, 59, 67, 76, 101, 117, 138, 142, 167, 181, 186, 197, 212, 220, 231, 259, 295, 339, 351, 390, 419, 559, 585, 608, 682, 702, 720, 732, 741, 773, 802, 834, 874, 883, 909, 928, 973, 975, 984, 997, 1006, 1066, 1101, 1122, 1226, 1290, 1317, 1333, 1353, 1361, 1408, 1464, 1468, 1474, 1477, 1480, 1492, 1606, 2295, 2697, 3030, 3033, 3052, 3121, 3122, 3131, 3134, 3150, 3151, 3153, 3165, 3180
Zero-point energy: 514 kJ/mol
Entropy at 298.15 K (vibrations below 60 cm^-1 counted as 60): 550.8 J/(mol K)
Rotational constants (GHz): 0.659, 0.442, 0.294